Conformers, computed (isolated molecules, atoms numbered as in the SMILES, hydrogens last, ±0.4 kJ/mol)

N[C@@H](C=O)/C=C\CCO:

conformer	shape	energy above the lowest (kJ/mol)
1	H10-N1-C2-C3 48°; N1-C2-C3-O4 2°; N1-C2-C5-C6 96°; C5-C6-C7-C8 -82°; C6-C7-C8-O9 79°; hydrogen bond O9-H···N1 1.98 Å	0.00
2	H10-N1-C2-C3 152°; N1-C2-C3-O4 -13°; N1-C2-C5-C6 -61°; C5-C6-C7-C8 106°; C6-C7-C8-O9 -60°; hydrogen bond O9-H···N1 1.96 Å	3.30
3	H10-N1-C2-C3 -166°; N1-C2-C3-O4 -143°; N1-C2-C5-C6 159°; C5-C6-C7-C8 116°; C6-C7-C8-O9 -58°; hydrogen bond O9-H···O4 2.12 Å	9.26
4	H10-N1-C2-C3 -24°; N1-C2-C3-O4 14°; N1-C2-C5-C6 125°; C5-C6-C7-C8 95°; C6-C7-C8-O9 -68°	9.73
5	H10-N1-C2-C3 -62°; N1-C2-C3-O4 -131°; N1-C2-C5-C6 165°; C5-C6-C7-C8 117°; C6-C7-C8-O9 -60°; hydrogen bond O9-H···O4 2.19 Å	12.10

N[C@@H](C=O)/C=C/c1ccc(F)cc1:

conformer	shape	energy above the lowest (kJ/mol)
1	H14-N1-C2-C3 -147°; N1-C2-C3-O4 15°; N1-C2-C5-C6 122°; C5-C6-C7-C8 -9°	0.00
2	H14-N1-C2-C3 32°; N1-C2-C3-O4 -12°; N1-C2-C5-C6 132°; C5-C6-C7-C8 5°	0.15
3	H14-N1-C2-C3 -149°; N1-C2-C3-O4 16°; N1-C2-C5-C6 124°; C5-C6-C7-C8 -173°	0.27
4	H14-N1-C2-C3 71°; N1-C2-C3-O4 -141°; N1-C2-C5-C6 -16°; C5-C6-C7-C8 -175°	2.91

N[C@@H](C=O)/C=C\c1ccc(F)cc1:

conformer	shape	energy above the lowest (kJ/mol)
1	H14-N1-C2-C3 25°; N1-C2-C3-O4 -3°; N1-C2-C5-C6 93°; C5-C6-C7-C8 147°	0.00
2	H14-N1-C2-C3 -169°; N1-C2-C3-O4 -139°; N1-C2-C5-C6 140°; C5-C6-C7-C8 38°	1.05
3	H14-N1-C2-C3 -76°; N1-C2-C3-O4 159°; N1-C2-C5-C6 131°; C5-C6-C7-C8 46°	5.90

N/C=C/[C@@H](C=O)C(=O)O:

conformer	shape	energy above the lowest (kJ/mol)
1	H10-N1-C2-C3 152°; C2-C3-C4-C5 109°; C3-C4-C5-O6 118°; C3-C4-C7-O8 -25°; C4-C7-O9-H16 176°	0.00
2	H10-N1-C2-C3 -17°; C2-C3-C4-C5 110°; C3-C4-C5-O6 -113°; C3-C4-C7-O8 -66°; C4-C7-O9-H16 -179°	0.18
3	H10-N1-C2-C3 17°; C2-C3-C4-C5 119°; C3-C4-C5-O6 97°; C3-C4-C7-O8 86°; C4-C7-O9-H16 -12°; hydrogen bond O9-H···O6 1.79 Å	2.33
4	H10-N1-C2-C3 153°; C2-C3-C4-C5 -31°; C3-C4-C5-O6 104°; C3-C4-C7-O8 77°; C4-C7-O9-H16 -10°; hydrogen bond O9-H···O6 1.79 Å	3.00
5	H10-N1-C2-C3 -18°; C2-C3-C4-C5 130°; C3-C4-C5-O6 -9°; C3-C4-C7-O8 -97°; C4-C7-O9-H16 -177°	4.78